Computed enthalpies of homolysis (gas phase, 298.15 K, from a machine-learned potential, ±0.019 eV):

C=CCSCCC:

| bond | radicals formed | enthalpy of homolysis (eV) |
| --- | --- | --- |
| C-H | [CH]=CCSCCC + [H] | 4.835 |
| C-H | C=[C]CSCCC + [H] | 4.689 |
| C-H | [CH2]CCSCC=C + [H] | 4.409 |
| C-H | C=CCSC[CH]C + [H] | 4.217 |
| C-C | [CH]=C + [CH2]SCCC | 4.068 |
| C-H | C=CCS[CH]CC + [H] | 4.059 |
| C-C | [CH2]CSCC=C + [CH3] | 3.839 |
| C-H | C=C[CH]SCCC + [H] | 3.569 |
| C-C | [CH2]SCC=C + [CH2]C | 3.553 |
| C-S | C=CC[S] + [CH2]CC | 3.256 |
| C-S | [CH2]C=C + CCC[S] | 2.600 |

C=CCSCCO:

| bond | radicals formed | enthalpy of homolysis (eV) |
| --- | --- | --- |
| C-H | [CH]=CCSCCO + [H] | 4.835 |
| C-H | C=[C]CSCCO + [H] | 4.673 |
| O-H | C=CCSCC[O] + [H] | 4.590 |
| C-H | C=CCSC[CH]O + [H] | 4.069 |
| C-H | C=CCS[CH]CO + [H] | 4.049 |
| C-O | [CH2]CSCC=C + [OH] | 4.046 |
| C-C | [CH]=C + [CH2]SCCO | 4.027 |
| C-H | C=C[CH]SCCO + [H] | 3.511 |
| C-C | [CH2]SCC=C + [CH2]O | 3.461 |
| C-S | C=CC[S] + [CH2]CO | 3.274 |
| C-S | [CH2]C=C + OCC[S] | 2.560 |

C=CCSCCc1ccccc1:

| bond | radicals formed | enthalpy of homolysis (eV) |
| --- | --- | --- |
| C-H | C=CCSCCc1[c]cccc1 + [H] | 4.902 |
| C-H | C=CCSCCc1cc[c]cc1 + [H] | 4.895 |
| C-H | C=CCSCCc1c[c]ccc1 + [H] | 4.880 |
| C-H | [CH]=CCSCCc1ccccc1 + [H] | 4.846 |
| C-H | C=[C]CSCCc1ccccc1 + [H] | 4.737 |
| C-C | [CH2]CSCC=C + [c]1ccccc1 | 4.460 |
| C-C | [CH]=C + [CH2]SCCc1ccccc1 | 4.116 |
| C-H | C=CCS[CH]Cc1ccccc1 + [H] | 4.108 |
| C-H | C=CCSC[CH]c1ccccc1 + [H] | 3.804 |
| C-H | C=C[CH]SCCc1ccccc1 + [H] | 3.609 |
| C-S | C=CC[S] + [CH2]Cc1ccccc1 | 3.329 |
| C-C | [CH2]SCC=C + [CH2]c1ccccc1 | 3.109 |
| C-S | [CH2]C=C + [S]CCc1ccccc1 | 2.656 |

C=CCSCF:

| bond | radicals formed | enthalpy of homolysis (eV) |
| --- | --- | --- |
| C-H | [CH]=CCSCF + [H] | 4.843 |
| C-H | C=[C]CSCF + [H] | 4.739 |
| C-F | [CH2]SCC=C + [F] | 4.573 |
| C-H | C=CCS[CH]F + [H] | 4.199 |
| C-C | [CH]=C + [CH2]SCF | 4.159 |
| C-H | C=C[CH]SCF + [H] | 3.637 |
| C-S | C=CC[S] + [CH2]F | 3.338 |
| C-S | [CH2]C=C + FC[S] | 2.637 |

C=CCSCO:

| bond | radicals formed | enthalpy of homolysis (eV) |
| --- | --- | --- |
| C-H | [CH]=CCSCO + [H] | 4.848 |
| C-H | C=[C]CSCO + [H] | 4.695 |
| O-H | C=CCSC[O] + [H] | 4.545 |
| C-C | [CH]=C + [CH2]SCO | 4.137 |
| C-H | C=CCS[CH]O + [H] | 4.021 |
| C-O | [CH2]SCC=C + [OH] | 3.856 |
| C-H | C=C[CH]SCO + [H] | 3.751 |
| C-S | C=CC[S] + [CH2]O | 3.204 |
| C-S | [CH2]C=C + OC[S] | 2.653 |

C=CCSCS:

| bond | radicals formed | enthalpy of homolysis (eV) |
| --- | --- | --- |
| C-H | [CH]=CCSCS + [H] | 4.849 |
| C-H | C=[C]CSCS + [H] | 4.739 |
| C-C | [CH]=C + [CH2]SCS | 4.146 |
| C-H | C=CCS[CH]S + [H] | 3.998 |
| S-H | C=CCSC[S] + [H] | 3.764 |
| C-H | C=C[CH]SCS + [H] | 3.648 |
| C-S | C=CC[S] + [CH2]S | 3.017 |
| C-S | [CH2]SCC=C + [SH] | 2.962 |
| C-S | [CH2]C=C + [S]CS | 2.669 |

C=CCSCc1ccccc1:

| bond | radicals formed | enthalpy of homolysis (eV) |
| --- | --- | --- |
| C-H | C=CCSCc1cc[c]cc1 + [H] | 4.895 |
| C-H | C=CCSCc1[c]cccc1 + [H] | 4.887 |
| C-H | C=CCSCc1c[c]ccc1 + [H] | 4.879 |
| C-H | [CH]=CCSCc1ccccc1 + [H] | 4.832 |
| C-H | C=[C]CSCc1ccccc1 + [H] | 4.674 |
| C-C | [CH2]SCC=C + [c]1ccccc1 | 4.202 |
| C-C | [CH]=C + [CH2]SCc1ccccc1 | 4.124 |
| C-H | C=CCS[CH]c1ccccc1 + [H] | 3.672 |
| C-H | C=C[CH]SCc1ccccc1 + [H] | 3.612 |
| C-S | C=CC[S] + [CH2]c1ccccc1 | 2.784 |
| C-S | [CH2]C=C + [S]Cc1ccccc1 | 2.697 |

CC#CCSCBr:

| bond | radicals formed | enthalpy of homolysis (eV) |
| --- | --- | --- |
| C-C | [CH3] + [C]#CCSCBr | 5.474 |
| C-C | [C]#CC + [CH2]SCBr | 5.109 |
| C-H | CC#CCS[CH]Br + [H] | 4.097 |
| C-H | [CH2]C#CCSCBr + [H] | 3.942 |
| C-H | CC#C[CH]SCBr + [H] | 3.659 |
| C-S | CC#CC[S] + [CH2]Br | 3.247 |
| C-S | [CH2]C#CC + [S]CBr | 2.771 |
| C-Br | [CH2]SCC#CC + [Br] | 2.770 |